Reaction enthalpies from bond strengths, computed (isolated molecules, 298.15 K, bond dissociation enthalpies in kcal/mol, from a machine-learned potential, ±0.5 kcal/mol):

COCC(CO)CCN + Cl -> COCC(Cl)CO + CCN; broken C-C in COCC(CO)CCN 91.5, Cl-H in Cl 103.0; formed C-Cl in COCC(Cl)CO 85.9, C-H in CCN 101.7; ΔH 194.5 - 187.6 = 6.9 kcal/mol

COCCC(CN)CN(C)C + ClCl -> COCCC(Cl)CN + CN(C)CCl; broken C-C in COCCC(CN)CN(C)C 80.1, Cl-Cl in ClCl 57.8; formed C-Cl in COCCC(Cl)CN 86.8, C-Cl in CN(C)CCl 81.9; ΔH 137.9 - 168.7 = -30.8 kcal/mol